Calculated conformers (gas phase, atoms numbered as in the SMILES, hydrogens last, ±0.4 kJ/mol):

COCCC(=N)OCC(F)(F)F

conformer	shape	energy above the lowest (kJ/mol)
1	C1-O2-C3-C4 180°; O2-C3-C4-C5 67°; C3-C4-C5-N6 -26°; C4-C5-O7-C8 178°; C5-O7-C8-C9 178°; hydrogen bond N6-H···O2 2.18 Å	0.0
2	C1-O2-C3-C4 180°; O2-C3-C4-C5 67°; C3-C4-C5-N6 -25°; C4-C5-O7-C8 180°; C5-O7-C8-C9 104°; hydrogen bond N6-H···O2 2.18 Å	3.6
3	C1-O2-C3-C4 69°; O2-C3-C4-C5 59°; C3-C4-C5-N6 -18°; C4-C5-O7-C8 177°; C5-O7-C8-C9 179°; hydrogen bond N6-H···O2 2.17 Å	4.2
4	C1-O2-C3-C4 180°; O2-C3-C4-C5 -179°; C3-C4-C5-N6 -114°; C4-C5-O7-C8 -180°; C5-O7-C8-C9 179°	4.7

COCC(=O)C(=O)C[N+](=O)[O-]

conformer	shape	energy above the lowest (kJ/mol)
1	C1-O2-C3-C4 76°; O2-C3-C4-O5 1°; C3-C4-C6-O7 -24°; C4-C6-C8-N9 -58°; C6-C8-N9-O10 163°	0.0
2	C1-O2-C3-C4 -77°; O2-C3-C4-O5 2°; C3-C4-C6-O7 -25°; C4-C6-C8-N9 -59°; C6-C8-N9-O10 163°	1.9
3	C1-O2-C3-C4 77°; O2-C3-C4-O5 -2°; C3-C4-C6-O7 1°; C4-C6-C8-N9 180°; C6-C8-N9-O10 -89°	2.6
4	C1-O2-C3-C4 179°; O2-C3-C4-O5 0°; C3-C4-C6-O7 -21°; C4-C6-C8-N9 -61°; C6-C8-N9-O10 -18°	4.8
5	C1-O2-C3-C4 180°; O2-C3-C4-O5 0°; C3-C4-C6-O7 0°; C4-C6-C8-N9 -180°; C6-C8-N9-O10 89°	5.0

CC(C)[C@H]1C[C@H]1N(C)[C@H](O)[C@H](C)O

conformer	shape	energy above the lowest (kJ/mol)
1	C1-C2-C4-C5 -178°; C5-C6-N7-C8 149°; C6-N7-C9-O10 -171°; N7-C9-O10-H29 -79°; N7-C9-C11-C12 180°; hydrogen bond O10-H···O13 2.24 Å; hydrogen bond O13-H···N7 2.29 Å	0.0
2	C1-C2-C4-C5 67°; C5-C6-N7-C8 160°; C6-N7-C9-O10 -64°; N7-C9-O10-H29 -92°; N7-C9-C11-C12 -152°; hydrogen bond O10-H···O13 2.04 Å	4.0
3	C1-C2-C4-C5 60°; C5-C6-N7-C8 -69°; C6-N7-C9-O10 -46°; N7-C9-O10-H29 -78°; N7-C9-C11-C12 -180°; hydrogen bond O10-H···O13 2.24 Å	4.3
4	C1-C2-C4-C5 -30°; C5-C6-N7-C8 147°; C6-N7-C9-O10 -171°; N7-C9-O10-H29 -79°; N7-C9-C11-C12 180°; hydrogen bond O10-H···O13 2.25 Å; hydrogen bond O13-H···N7 2.30 Å	5.3
5	C1-C2-C4-C5 -28°; C5-C6-N7-C8 -68°; C6-N7-C9-O10 61°; N7-C9-O10-H29 -98°; N7-C9-C11-C12 -159°; hydrogen bond O10-H···O13 2.09 Å	6.8

CC(C)[C@H]1C[C@H]1N(C)[C@H](O)[C@@H](C)O

conformer	shape	energy above the lowest (kJ/mol)
1	C1-C2-C4-C5 65°; C5-C6-N7-C8 159°; C6-N7-C9-O10 -76°; N7-C9-O10-H29 76°; N7-C9-C11-C12 -168°; hydrogen bond O13-H···N7 2.12 Å	0.0
2	C1-C2-C4-C5 -23°; C5-C6-N7-C8 170°; C6-N7-C9-O10 -67°; N7-C9-O10-H29 66°; N7-C9-C11-C12 -46°; hydrogen bond O13-H···O10 2.18 Å	20.3
3	C1-C2-C4-C5 -160°; C5-C6-N7-C8 166°; C6-N7-C9-O10 -67°; N7-C9-O10-H29 66°; N7-C9-C11-C12 -45°; hydrogen bond O13-H···O10 2.17 Å	20.6
4	C1-C2-C4-C5 -178°; C5-C6-N7-C8 152°; C6-N7-C9-O10 -169°; N7-C9-O10-H29 -171°; N7-C9-C11-C12 60°; hydrogen bond O10-H···O13 2.16 Å	21.5
5	C1-C2-C4-C5 -27°; C5-C6-N7-C8 -70°; C6-N7-C9-O10 -60°; N7-C9-O10-H29 -43°; N7-C9-C11-C12 54°; hydrogen bond O13-H···O10 2.18 Å	22.0

CC(C)[C@H]1C[C@H]1N(C)[C@@H](O)[C@H](C)O

conformer	shape	energy above the lowest (kJ/mol)
1	C1-C2-C4-C5 -174°; C5-C6-N7-C8 157°; C6-N7-C9-O10 -50°; N7-C9-O10-H29 75°; N7-C9-C11-C12 165°; hydrogen bond O13-H···N7 2.09 Å	0.0
2	C1-C2-C4-C5 88°; C5-C6-N7-C8 150°; C6-N7-C9-O10 -52°; N7-C9-O10-H29 77°; N7-C9-C11-C12 168°; hydrogen bond O13-H···N7 2.12 Å	7.2
3	C1-C2-C4-C5 91°; C5-C6-N7-C8 147°; C6-N7-C9-O10 -51°; N7-C9-O10-H29 -74°; N7-C9-C11-C12 170°; hydrogen bond O13-H···N7 2.16 Å	8.6
4	C1-C2-C4-C5 -17°; C5-C6-N7-C8 -67°; C6-N7-C9-O10 75°; N7-C9-O10-H29 -81°; N7-C9-C11-C12 166°; hydrogen bond O13-H···N7 2.12 Å	13.6
5	C1-C2-C4-C5 -177°; C5-C6-N7-C8 154°; C6-N7-C9-O10 62°; N7-C9-O10-H29 -62°; N7-C9-C11-C12 -56°; hydrogen bond O13-H···O10 2.18 Å	14.8

CC(C)[C@H]1C[C@H]1N(C)[C@@H](O)[C@@H](C)O

conformer	shape	energy above the lowest (kJ/mol)
1	C1-C2-C4-C5 65°; C5-C6-N7-C8 -76°; C6-N7-C9-O10 71°; N7-C9-O10-H29 -78°; N7-C9-C11-C12 58°; hydrogen bond O13-H···O10 2.19 Å	0.0
2	C1-C2-C4-C5 68°; C5-C6-N7-C8 -72°; C6-N7-C9-O10 69°; N7-C9-O10-H29 63°; N7-C9-C11-C12 57°; hydrogen bond O13-H···O10 2.20 Å	3.5
3	C1-C2-C4-C5 66°; C5-C6-N7-C8 -75°; C6-N7-C9-O10 66°; N7-C9-O10-H29 92°; N7-C9-C11-C12 152°; hydrogen bond O10-H···O13 2.04 Å	6.7
4	C1-C2-C4-C5 -11°; C5-C6-N7-C8 -77°; C6-N7-C9-O10 69°; N7-C9-O10-H29 -79°; N7-C9-C11-C12 56°; hydrogen bond O13-H···O10 2.20 Å	7.9
5	C1-C2-C4-C5 64°; C5-C6-N7-C8 -77°; C6-N7-C9-O10 68°; N7-C9-O10-H29 -73°; N7-C9-C11-C12 152°; hydrogen bond O13-H···O10 2.08 Å	7.9